Reaction enthalpies from bond strengths, calculated (gas phase, 298.15 K, bond dissociation enthalpies in kJ/mol, ±2 kJ/mol)

COC(O)C(=O)Cc1cccs1 + water, O -> COC(O)C(=O)O + 2-methylthiophene, Cc1cccs1: ΔH -24 kJ/mol
  broken: C-C in COC(O)C(=O)Cc1cccs1 308, O-H in water, O 496
  formed: C-O in COC(O)C(=O)O 464, C-H in 2-methylthiophene, Cc1cccs1 364